**Geometry of FC(F)(F)/C=C/C=C/c1ccco1, C9H7F3O, computed (gas phase, Å, at the energy minimum)**

Rotational constants (GHz): 3.162, 0.228, 0.221

20
FC(F)(F)/C=C/C=C/c1ccco1 C9H7F3O
F -3.38 3.06 -0.18
C -2.19 3.67 -0.12
F -2.10 4.47 -1.19
F -2.22 4.47 0.96
C -1.05 2.71 -0.06
C -1.21 1.39 -0.07
C -0.11 0.46 -0.01
C -0.28 -0.88 -0.02
C 0.80 -1.83 0.04
C 0.81 -3.20 0.04
C 2.18 -3.59 0.12
C 2.89 -2.44 0.17
O 2.07 -1.36 0.12
H -0.08 3.18 0.00
H -2.21 0.97 -0.13
H 0.89 0.87 0.05
H -1.27 -1.30 -0.08
H -0.06 -3.83 -0.02
H 2.58 -4.59 0.14
H 3.94 -2.23 0.23